Geometry and vibrations, calculated (isolated molecules, Å, at the energy minimum):

C=C[C@@H](O/C=C/Oc1ccccc1)OC(F)(F)F, C12H11F3O3

29
C=C[C@@H](O/C=C/Oc1ccccc1)OC(F)(F)F
C 1.445 3.168 2.418
H -3.519 -2.794 -0.973
H 2.965 4.225 3.502
O -1.275 -1.664 -0.258
H 0.752 3.998 2.419
C 1.970 0.913 1.794
H -1.630 -0.556 -1.951
H -3.924 -0.099 -2.403
C -3.269 -1.854 -1.446
F -0.278 -3.138 -4.239
C 3.221 1.031 2.393
C -0.783 -2.113 -3.579
F -1.797 -1.608 -4.290
O 1.701 -0.291 1.191
F 0.151 -1.152 -3.521
O -1.159 -2.533 -2.365
H -0.308 -0.381 1.787
C -1.817 -1.546 -1.529
H -5.247 -1.271 -1.863
C 1.078 1.977 1.794
C -4.196 -1.032 -1.927
C 0.382 -0.588 0.979
H 3.893 0.185 2.370
C 3.575 2.225 3.002
C 0.016 -1.196 -0.144
H 0.121 1.890 1.301
H 0.700 -1.411 -0.952
H 4.546 2.316 3.467
C 2.687 3.298 3.023

Harmonic vibrations (cm^-1): 14, 28, 31, 41, 60, 73, 85, 123, 162, 199, 230, 233, 301, 323, 341, 372, 420, 431, 457, 492, 510, 530, 579, 600, 622, 632, 643, 703, 713, 725, 768, 819, 837, 855, 889, 908, 932, 952, 964, 981, 1000, 1007, 1017, 1025, 1044, 1099, 1111, 1156, 1172, 1178, 1188, 1195, 1213, 1272, 1278, 1305, 1308, 1318, 1327, 1336, 1355, 1368, 1412, 1478, 1492, 1530, 1640, 1650, 1706, 1742, 3062, 3152, 3180, 3186, 3192, 3194, 3205, 3207, 3210, 3215, 3248
Zero-point energy: 560 kJ/mol
Entropy at 298.15 K (vibrations below 60 cm^-1 counted as 60): 557.7 J/(mol K)
Rotational constants (GHz): 0.861, 0.152, 0.142

Brc1cnccc1Cc1ccccc1, C12H10BrN

24
Brc1cnccc1Cc1ccccc1
C 1.405 0.810 -0.350
C -1.218 -1.075 2.712
C -0.445 -0.824 -0.998
C 2.679 0.517 -2.724
H 3.030 2.153 0.047
Br 0.862 -1.337 -3.839
H 0.938 0.965 0.612
H -3.195 1.555 1.915
H -1.165 -0.578 -1.781
C -2.487 0.748 1.791
N 3.219 1.346 -1.832
C -2.120 -0.031 2.884
H -0.931 -1.687 3.556
C -1.952 0.483 0.536
H -2.241 1.090 -0.313
H -0.234 -1.889 -1.112
H -2.538 0.171 3.859
C 1.508 -0.191 -2.483
H 3.192 0.406 -3.670
C -0.685 -1.337 1.454
C 0.828 -0.061 -1.273
C 2.580 1.478 -0.668
H 0.016 -2.151 1.324
C -1.046 -0.561 0.354

Harmonic vibrations (cm^-1): 28, 33, 65, 130, 134, 217, 232, 312, 335, 374, 410, 422, 480, 522, 564, 627, 629, 708, 715, 725, 765, 826, 841, 853, 862, 934, 936, 948, 989, 996, 1007, 1020, 1040, 1050, 1100, 1110, 1173, 1186, 1200, 1210, 1230, 1236, 1256, 1307, 1334, 1357, 1364, 1430, 1470, 1489, 1507, 1535, 1586, 1627, 1634, 1656, 3038, 3078, 3171, 3172, 3179, 3186, 3188, 3198, 3202, 3209
Zero-point energy: 493 kJ/mol
Entropy at 298.15 K (vibrations below 60 cm^-1 counted as 60): 458.5 J/(mol K)
Rotational constants (GHz): 0.954, 0.282, 0.236

CC(=O)O[C@@H](C[S@@](C)=O)C1CCC1, C9H16O3S

29
CC(=O)O[C@@H](C[S@@](C)=O)C1CCC1
C 1.484 -0.038 2.264
O -0.835 -1.446 -1.802
H -1.320 -1.331 2.601
C -3.005 -0.414 -1.824
H -0.109 -2.047 1.520
H 1.427 -1.939 3.494
H 1.922 0.631 -3.682
C 0.098 0.121 1.597
H 0.592 -0.588 -0.352
C 0.054 0.248 0.095
H -3.686 -0.284 -0.987
C 0.845 -1.060 3.231
H -2.986 0.509 -2.401
H 1.162 -0.414 -2.454
C -0.308 -1.233 2.217
H 1.955 0.846 2.686
H 2.651 0.527 -2.061
H -3.317 -1.238 -2.455
C 1.717 0.506 -2.622
C 0.626 1.579 -0.361
H 0.501 -0.575 4.143
H -0.463 0.939 2.055
S 0.707 1.913 -2.144
O -0.638 1.694 -2.732
O -1.320 0.175 -0.310
H 1.649 1.698 0.005
C -1.612 -0.648 -1.342
H 2.183 -0.527 1.583
H 0.024 2.397 0.039

Harmonic vibrations (cm^-1): 57, 58, 81, 94, 110, 114, 122, 151, 181, 201, 235, 269, 308, 321, 346, 390, 402, 488, 518, 592, 635, 656, 684, 717, 789, 815, 832, 911, 934, 940, 952, 963, 968, 995, 1008, 1034, 1062, 1069, 1099, 1120, 1122, 1182, 1208, 1219, 1239, 1261, 1262, 1273, 1275, 1286, 1296, 1337, 1340, 1381, 1406, 1415, 1440, 1457, 1481, 1484, 1488, 1489, 1491, 1518, 1795, 3041, 3045, 3047, 3055, 3063, 3065, 3072, 3089, 3108, 3114, 3126, 3139, 3147, 3148, 3160, 3181
Zero-point energy: 640 kJ/mol
Entropy at 298.15 K (vibrations below 60 cm^-1 counted as 60): 508.2 J/(mol K)
Rotational constants (GHz): 0.973, 0.512, 0.394

CC(=O)O[C@@H](C[S@](C)=O)C1CCC1, C9H16O3S

29
CC(=O)O[C@@H](C[S@](C)=O)C1CCC1
C -0.510 0.185 -0.085
H 0.983 -2.416 -3.118
H -0.106 3.446 -3.138
C -0.399 1.839 -1.783
H 0.203 0.033 3.994
H -0.597 -0.947 -1.912
O -1.381 1.383 -2.313
H -0.181 -1.866 2.408
C -0.718 -0.933 2.263
H 0.678 -3.540 -1.748
H -0.686 -1.937 -0.429
C -0.557 1.215 2.316
C -0.218 -1.069 -0.897
H 0.434 3.773 -1.470
H 1.392 2.724 -2.502
C -0.058 0.121 1.349
S 1.548 -1.448 -1.004
H -1.587 0.362 -0.131
H 2.344 -3.231 -2.304
H -1.741 -1.145 1.942
C 0.376 3.029 -2.262
H -1.531 1.595 2.003
H -1.564 0.166 4.056
O 0.152 1.327 -0.668
C 1.355 -2.800 -2.170
H 1.026 0.025 1.398
O 1.942 -2.063 0.289
H 0.106 2.053 2.517
C -0.702 0.119 3.396

Harmonic vibrations (cm^-1): 20, 49, 52, 55, 86, 101, 109, 161, 180, 196, 217, 249, 299, 320, 346, 375, 392, 486, 581, 606, 629, 666, 693, 711, 792, 796, 866, 913, 925, 938, 953, 957, 973, 978, 1006, 1024, 1063, 1073, 1075, 1105, 1117, 1168, 1208, 1224, 1257, 1260, 1265, 1268, 1281, 1287, 1295, 1328, 1337, 1379, 1412, 1433, 1437, 1456, 1475, 1480, 1484, 1487, 1490, 1518, 1792, 3042, 3044, 3046, 3051, 3055, 3066, 3073, 3094, 3120, 3121, 3128, 3138, 3141, 3148, 3158, 3182
Zero-point energy: 639 kJ/mol
Entropy at 298.15 K (vibrations below 60 cm^-1 counted as 60): 520.1 J/(mol K)
Rotational constants (GHz): 0.664, 0.640, 0.376